# Computed reaction thermochemistry (isolated molecules, 298.15 K, ±3 kJ/mol)

reaction	type	heat of reaction (kJ/mol)	Gibbs energy of reaction (kJ/mol)	log10 K
N#Cc1ccc(C2CC2)cn1 + O[N+](=O)[O-] (nitric acid) ⇌ N#Cc1cc([N+](=O)[O-])c(C2CC2)cn1 + O (water)	nitration of the aromatic ring with nitric acid	-97	-92	16.0
[N-]=[N+]=NC(=O)C1CC(CN)CO1 + ClCl (chlorine) ⇌ [N-]=[N+]=NC(=O)C1CC(CN)C(Cl)O1 + Cl (hydrogen chloride)	chlorination of a saturated carbon	-140	-141	24.7
CC(C)CNC(=O)C(N)Cl + C (methane) ⇌ CC(C)CNC=O + CC(N)Cl	exchange of groups with methane	25	14	-2.5
COC(=O)C=C[N+](=O)[O-] + Br (hydrogen bromide) ⇌ COC(=O)CC(Br)[N+](=O)[O-]	addition of hydrogen bromide to the C=C bond	-62	-17	2.9
NC(=O)c1ccc(CO)cn1 ⇌ NC(=O)c1ccc(C=O)cn1 + [H][H] (hydrogen)	loss of hydrogen from the alcohol	64	29	-5.2
C=Cc1nccc(OC(C)=O)n1 + ClCl (chlorine) ⇌ C=Cc1nccc(OC(=O)CCl)n1 + Cl (hydrogen chloride)	chlorination of a saturated carbon	-94	-90	15.8